**Conformers (computed, gas phase, atoms numbered as in the SMILES, hydrogens last, from a machine-learned potential, ±0.004 eV)**

CC#C/C=C\[C@H]1C[C@@H]1C(F)F:

| conformer | shape | energy above the lowest (eV) |
| --- | --- | --- |
| 1 | C4-C5-C6-C7 -115°; C7-C8-C9-F10 -38° | 0.000 |
| 2 | C4-C5-C6-C7 -38°; C7-C8-C9-F10 84° | 0.003 |
| 3 | C4-C5-C6-C7 -36°; C7-C8-C9-F10 -34° | 0.008 |
| 4 | C4-C5-C6-C7 41°; C7-C8-C9-F10 -152° | 0.022 |
| 5 | C4-C5-C6-C7 42°; C7-C8-C9-F10 -36° | 0.023 |

CC#C/C=C\[C@H]1C[C@H]1C1CCC1:

| conformer | shape | energy above the lowest (eV) |
| --- | --- | --- |
| 1 | C4-C5-C6-C7 150°; C7-C8-C9-C10 -97° | 0.000 |
| 2 | C4-C5-C6-C7 149°; C7-C8-C9-C10 156° | 0.000 |
| 3 | C4-C5-C6-C7 150°; C7-C8-C9-C10 158° | 0.039 |
| 4 | C4-C5-C6-C7 46°; C7-C8-C9-C10 -92° | 0.086 |
| 5 | C4-C5-C6-C7 74°; C7-C8-C9-C10 -95° | 0.104 |

CC#C/C=C\[C@H]1C[C@@H]1C1CCC1:

| conformer | shape | energy above the lowest (eV) |
| --- | --- | --- |
| 1 | C4-C5-C6-C7 149°; C7-C8-C9-C10 95° | 0.000 |
| 2 | C4-C5-C6-C7 149°; C7-C8-C9-C10 98° | 0.036 |
| 3 | C4-C5-C6-C7 -36°; C7-C8-C9-C10 92° | 0.091 |
| 4 | C4-C5-C6-C7 -35°; C7-C8-C9-C10 -35° | 0.111 |
| 5 | C4-C5-C6-C7 -36°; C7-C8-C9-C10 96° | 0.123 |

CC#C/C=C\[C@H]1C[C@H]1CC(=O)O:

| conformer | shape | energy above the lowest (eV) |
| --- | --- | --- |
| 1 | C4-C5-C6-C7 -152°; C7-C8-C9-C10 168°; C8-C9-C10-O11 33°; C9-C10-O12-H24 -178° | 0.000 |
| 2 | C4-C5-C6-C7 151°; C7-C8-C9-C10 142°; C8-C9-C10-O11 -138°; C9-C10-O12-H24 -180° | 0.006 |
| 3 | C4-C5-C6-C7 32°; C7-C8-C9-C10 151°; C8-C9-C10-O11 -10°; C9-C10-O12-H24 178° | 0.034 |
| 4 | C4-C5-C6-C7 -155°; C7-C8-C9-C10 -95°; C8-C9-C10-O11 -11°; C9-C10-O12-H24 178° | 0.047 |
| 5 | C4-C5-C6-C7 -149°; C7-C8-C9-C10 -95°; C8-C9-C10-O11 -11°; C9-C10-O12-H24 178° | 0.048 |

CC#C/C=C\[C@H]1C[C@@H]1CC(=O)O:

| conformer | shape | energy above the lowest (eV) |
| --- | --- | --- |
| 1 | C4-C5-C6-C7 -109°; C7-C8-C9-C10 -151°; C8-C9-C10-O11 -98°; C9-C10-O12-H24 -175° | 0.000 |
| 2 | C4-C5-C6-C7 -37°; C7-C8-C9-C10 87°; C8-C9-C10-O11 5°; C9-C10-O12-H24 -179° | 0.061 |
| 3 | C4-C5-C6-C7 -148°; C7-C8-C9-C10 89°; C8-C9-C10-O11 6°; C9-C10-O12-H24 -179° | 0.076 |
| 4 | C4-C5-C6-C7 -35°; C7-C8-C9-C10 -155°; C8-C9-C10-O11 -4°; C9-C10-O12-H24 179° | 0.077 |
| 5 | C4-C5-C6-C7 -37°; C7-C8-C9-C10 78°; C8-C9-C10-O11 -111°; C9-C10-O12-H24 -178° | 0.078 |

CC#C/C=C/[C@H]1C[C@H]1CN:

| conformer | shape | energy above the lowest (eV) |
| --- | --- | --- |
| 1 | C4-C5-C6-C7 149°; C7-C8-C9-N10 150°; C8-C9-N10-H22 -63° | 0.000 |
| 2 | C4-C5-C6-C7 9°; C7-C8-C9-N10 153°; C8-C9-N10-H22 177° | 0.039 |
| 3 | C4-C5-C6-C7 23°; C7-C8-C9-N10 -84°; C8-C9-N10-H22 179° | 0.078 |
| 4 | C4-C5-C6-C7 22°; C7-C8-C9-N10 -81°; C8-C9-N10-H22 56° | 0.079 |
| 5 | C4-C5-C6-C7 21°; C7-C8-C9-N10 -81°; C8-C9-N10-H22 56° | 0.079 |